A distorted molecule: calculated positions (Å) and forces (meV/Å, ±9); atoms in the order of the SMILES, hydrogens last

# Nc1cccc(/C=C\CO)c1

Energy above the relaxed shape: 7685 meV

22
positions, forces
N 2.291 2.012 1.971 -18397 13267 6142
C 1.226 1.804 1.096 13313 -10998 2105
C 0.323 2.494 0.755 -12097 12980 264
C -0.767 2.185 0.015 -1245 -5585 -3892
C -0.651 0.682 -0.579 -2079 7981 2720
C 0.485 -0.005 -0.182 -6070 -5670 -7829
C 0.590 -1.336 -1.029 -927 -1153 1142
C -0.407 -2.293 -1.312 1363 3788 834
C -1.885 -2.064 -0.965 4160 -1090 1575
O -2.326 -3.265 -0.487 1370 -3341 5472
C 1.449 0.513 0.438 3350 3821 4656
H 2.509 3.070 2.104 -966 -2369 3
H 2.993 1.710 1.797 18924 -9310 -5217
H 0.018 3.499 1.356 1668 -1773 -1165
H -1.637 2.878 -0.259 1587 -1232 583
H -1.545 0.623 -1.170 360 -1588 -537
H 1.618 -1.552 -1.313 -109 -306 168
H -0.096 -3.278 -1.617 -145 -26 -619
H -1.952 -1.248 -0.299 -115 696 1198
H -2.537 -1.856 -1.694 -1878 854 -3452
H -1.691 -3.558 0.437 -2844 1436 -4196
H 2.315 -0.038 0.699 780 -384 43